## Conformers of c1cc2ccnc(CCn3ncnn3)c2nn1, calculated (gas phase, atoms numbered as in the SMILES, hydrogens last, from a machine-learned potential, ±0.4 kJ/mol)

{"conformer": "1", "shape": "N6-C7-C8-C9 -84°; C7-C8-C9-N10 -65°; C8-C9-N10-N11 -85°", "relative_energy_kj_per_mol": 0.0}
{"conformer": "2", "shape": "N6-C7-C8-C9 102°; C7-C8-C9-N10 -57°; C8-C9-N10-N11 -78°", "relative_energy_kj_per_mol": 0.1}
{"conformer": "3", "shape": "N6-C7-C8-C9 105°; C7-C8-C9-N10 -57°; C8-C9-N10-N11 86°", "relative_energy_kj_per_mol": 2.2}
{"conformer": "4", "shape": "N6-C7-C8-C9 -3°; C7-C8-C9-N10 180°; C8-C9-N10-N11 -73°", "relative_energy_kj_per_mol": 5.9}
{"conformer": "5", "shape": "N6-C7-C8-C9 14°; C7-C8-C9-N10 64°; C8-C9-N10-N11 43°", "relative_energy_kj_per_mol": 6.1}